Calculated geometry (isolated molecules, Å, at the energy minimum)

24
C11H8N4S
H 2.4114 0.5667 -2.7806
H 2.4522 2.3113 -2.4014
H 0.7775 -2.8332 3.2968
C 0.9141 -1.8758 3.7663
C 0.9258 0.2689 4.0672
C 1.8186 1.4318 -2.4710
C -0.3418 -0.3632 0.7816
S 0.5129 1.7423 -3.7018
C -0.8548 -0.1608 -0.5331
H 1.6513 0.8057 -0.4745
H 0.7997 1.3198 3.8787
C -1.8268 0.2518 -3.1407
H -2.1963 0.4056 -4.1445
N 1.1013 1.1973 -1.2246
C 0.1192 -0.5146 1.8869
N 1.3752 -0.2784 5.1557
H -2.6823 -1.2348 -0.2075
C -0.1091 0.5633 -1.4631
C -0.5999 0.7577 -2.7595
C -2.1037 -0.6727 -0.9259
N 0.6126 -0.6921 3.1342
N 1.3656 -1.6543 4.9633
H -3.5410 -0.8733 -2.4946
C -2.5818 -0.4688 -2.2079
SMILES: C(#Cn1cnnc1)c1cccc2c1NCS2

32
C15H9N7O
C 3.8006 2.0249 1.6501
H -3.9081 0.0773 2.0200
H -4.9269 2.6612 2.3260
C -3.9911 0.9134 1.3520
N -4.3266 2.8293 0.2824
H 4.7227 -1.7491 -0.5379
N -0.1574 -3.4330 -2.3875
H 2.2113 -2.5778 -1.4393
C -4.4804 2.1779 1.4776
C 4.0669 -0.9851 -0.1596
H 2.5880 3.6136 2.4396
C -2.9707 -0.1867 -0.5707
C 0.4804 -1.4720 -1.0051
C 1.8025 -1.7030 -0.9479
H 4.7506 2.3908 2.0096
C 2.6023 2.6901 1.8802
C -2.3029 -3.1530 -2.4930
N -1.7958 -2.1187 -1.7383
N -1.3480 -3.9389 -2.8848
N -3.7722 2.0450 -0.5742
C -2.4625 -1.1130 -1.1420
C -0.4277 -2.3510 -1.7067
N 1.2914 1.0419 0.6847
C 2.7202 -0.8254 -0.2586
C 2.4452 0.4024 0.4609
H -3.3514 -3.2554 -2.7070
C 3.6820 0.8597 0.9217
C 1.3990 2.1706 1.3877
O 4.6790 0.0130 0.5467
N -3.5542 0.8500 0.0624
H 0.0595 -0.6007 -0.5208
H 0.4743 2.7016 1.5719
SMILES: C(#Cn1cnnc1/C=C/c1coc2cccnc12)n1ccnn1

36
C12H18N6
C -0.7960 0.2673 -1.1524
H 0.5323 -1.3183 -0.4890
N 5.2698 1.6310 1.5156
H 0.1524 1.2719 1.0216
H 0.5356 -1.4369 2.3049
C 0.4728 -0.2263 -0.4620
C 0.5954 0.2724 0.9894
H -2.3785 0.6111 1.1199
H -0.2418 -0.0056 2.9412
C -2.0867 -0.3901 -0.6528
H 4.8203 -0.9228 3.4251
C -3.2753 0.1946 -1.4040
H -0.8791 1.3467 -0.9612
H -3.9154 0.5153 -3.4491
C 1.9986 0.4258 1.3782
H 1.3327 0.1445 -1.0236
C 5.2051 -0.0836 2.8765
C -1.4670 -1.1781 1.5950
H -3.1121 -1.0191 -3.1681
C -3.0931 0.0442 -2.9121
H -1.3018 -2.0936 1.0254
N 4.4618 0.6586 2.0291
H -2.0260 -1.4566 -0.9059
N -1.8380 0.5894 -3.4152
H -2.0083 -1.4753 2.4954
H -1.8582 1.5995 -3.3448
N -2.3334 -0.3416 0.7818
C -0.6963 0.0809 -2.6710
N 6.4222 0.3879 2.9045
H -0.6026 -0.9882 -2.8908
C -0.1161 -0.6024 2.0360
C 3.1574 0.5332 1.6849
N 6.4218 1.4517 2.0466
H 0.2076 0.5626 -3.0464
H -3.3738 1.2556 -1.1493
H -4.1863 -0.3057 -1.0735
SMILES: C(#Cn1cnnn1)[C@@H]1CCN[C@H]2CCNC[C@@H]2C1

19
C9H6N4
H 0.2533 0.4535 2.2378
H 3.6639 1.5182 -1.1806
C 3.1530 1.5999 0.9034
H 2.3710 1.5427 2.9025
C 2.1932 1.3002 1.8648
N -4.6071 -2.2837 -0.9640
H 1.5433 0.4311 -1.8456
N -4.0925 -2.2155 -2.2286
C 0.7662 0.3752 0.1544
C -0.4595 -0.2488 -0.2324
C 1.0026 0.6899 1.4961
N -2.6482 -1.3649 -0.9399
C -3.7008 -1.7546 -0.1884
H -3.7480 -1.6322 0.8776
C -1.4896 -0.7757 -0.5679
C 2.9202 1.2864 -0.4321
C 1.7328 0.6760 -0.8106
N -2.9321 -1.6743 -2.2396
H 4.0783 2.0767 1.1930
SMILES: C(#Cn1cnnn1)c1ccccc1